A relaxed molecule: computed positions (Å); atoms in the order of the SMILES, hydrogens last

O=C(O)/N=C\C=C\c1cccs1:

19
O=C(O)/N=C\C=C\c1cccs1
O 0.150 -3.476 -1.758
C 0.759 -3.543 -0.723
O 0.432 -4.377 0.281
N 1.933 -2.855 -0.422
C 1.882 -1.597 -0.196
C 0.696 -0.765 -0.140
C 0.798 0.550 0.134
C -0.292 1.491 0.218
C -0.186 2.840 0.466
C -1.438 3.503 0.479
C -2.476 2.645 0.246
S -1.942 1.039 0.007
H -0.341 -4.864 -0.026
H 2.832 -1.099 -0.020
H -0.265 -1.223 -0.339
H 1.784 0.969 0.310
H 0.765 3.328 0.626
H -1.565 4.559 0.654
H -3.528 2.873 0.201

Bonds of each atom but hydrogen, with their lengths:
O1: C2 1.203
C2: O1 1.203, O3 1.346, N4 1.394
O3: C2 1.346, H13 0.964
N4: C2 1.394, C5 1.279
C5: N4 1.279, C6 1.450, H14 1.087
C6: C5 1.450, C7 1.347, H15 1.083
C7: C6 1.347, C8 1.442, H16 1.086
C8: C7 1.442, C9 1.376, S12 1.724
C9: C8 1.376, C10 1.417, H17 1.081
C10: C9 1.417, C11 1.367, H18 1.078
C11: C10 1.367, S12 1.709, H19 1.077
S12: C8 1.724, C11 1.709

Double bonds: O1=C2, N4=C5, C6=C7
Aromatic bonds: C8:C9, C8:S12, C9:C10, C10:C11, C11:S12

N4=C5 Z: C2 and C6 on the same side
C6=C7 E: C5 and C8 on opposite sides